**Tautomeric equilibria, computed (gas phase, 298.15 K, ±0.3 to 0.7 kcal/mol)**

tautomer A: tautomer B; ΔH (A to B) (kcal/mol); ΔG (A to B) (kcal/mol)
C=NC(=O)C[SiH3]: C=NC(O)=C[SiH3]; 11.7; 12.5
CC(C)C=CC(C=O)CC#N: CC(C)C=CC(=CO)CC#N; 4.0; 4.9
NNC1OCNCC1[N+](=O)[O-]: NNC1OCNCC1=[N+]([O-])O; 14.5; 14.1
CC(C)(C)CNC(=O)c1cccc(F)c1: CC(C)(C)CN=C(O)c1cccc(F)c1; 13.0; 12.8
CC(C)(C)c1cccc(C(=O)NCC(N)=O)c1: CC(C)(C)c1cccc(C(O)=NCC(N)=O)c1; 11.8; 12.1
CC(C)(C)c1cccc(C(=O)NCC(N)=O)c1: CC(C)(C)c1cccc(C(=O)NC=C(N)O)c1; 20.4; 20.7
CC(C)(C)c1cccc(C(=O)NCC(N)=O)c1: CC(C)(C)c1cccc(C(O)=NC=C(N)O)c1; 30.3; 30.0
CC(C)(C)c1cccc(C(=O)NCC(N)=O)c1: CC(C)(C)c1cccc(C(=O)NCC(=N)O)c1; 11.5; 12.0